Bond strengths, computed (isolated molecules, 298.15 K, some bonds left out, ±0.5 kcal/mol):

**CP(C)CNC(=O)C(N)c1ccc(Cl)cc1**

bond: radicals formed, bond dissociation enthalpy (kcal/mol)
C-P: C[P]C + [CH2]NC(=O)C(N)c1ccc(Cl)cc1, 67.5
C-C: CP(C)CN[C]=O + N[CH]c1ccc(Cl)cc1, 71.9
C-N: CP(C)CNC(=O)[CH]c1ccc(Cl)cc1 + [NH2], 74.5
C-P: [CH3] + C[P]CNC(=O)C(N)c1ccc(Cl)cc1, 75.4
C-H: CP(C)CNC(=O)[C](N)c1ccc(Cl)cc1 + [H], 78.7
C-H: CP(C)[CH]NC(=O)C(N)c1ccc(Cl)cc1 + [H], 91.4
C-C: CP(C)CNC(=O)[CH]N + Clc1cc[c]cc1, 93.1
C-N: [CH2]P(C)C + [NH]C(=O)C(N)c1ccc(Cl)cc1, 94.6
C-Cl: CP(C)CNC(=O)C(N)c1cc[c]cc1 + [Cl], 97.2
C-H: [CH2]P(C)CNC(=O)C(N)c1ccc(Cl)cc1 + [H], 98.1
C-N: CP(C)C[NH] + NC([C]=O)c1ccc(Cl)cc1, 99.8
N-H: CP(C)CNC(=O)C([NH])c1ccc(Cl)cc1 + [H], 102.2
N-H: CP(C)C[N]C(=O)C(N)c1ccc(Cl)cc1 + [H], 105.0
C-H: CP(C)CNC(=O)C(N)c1[c]cc(Cl)cc1 + [H], 113.9
C-H: CP(C)CNC(=O)C(N)c1c[c]c(Cl)cc1 + [H], 114.5

**CC(=O)NCC(N)CC(C)C**

C-C: [CH2]NC(C)=O + CC(C)C[CH]N, 78.6
C-C: CC(=O)NC[CH]N + [CH2]C(C)C, 82.2
C-N: CC(=O)NC[CH]CC(C)C + [NH2], 87.6
C-C: [CH2]C(N)CNC(C)=O + C[CH]C, 88.1
C-C: C[CH]CC(N)CNC(C)=O + [CH3], 88.3
C-C: [CH3] + CC(C)CC(N)CN[C]=O, 88.3
C-H: CC(=O)NC[C](N)CC(C)C + [H], 92.1
C-H: CC(=O)N[CH]C(N)CC(C)C + [H], 92.9
C-H: C[C](C)CC(N)CNC(C)=O + [H], 96.8
C-N: C[C]=O + CC(C)CC(N)C[NH], 98.1
C-N: CC([NH])=O + [CH2]C(N)CC(C)C, 98.4
C-H: [CH2]C(=O)NCC(N)CC(C)C + [H], 98.9
C-H: CC(=O)NCC(N)[CH]C(C)C + [H], 99.5
N-H: CC(=O)NCC([NH])CC(C)C + [H], 100.3
C-H: [CH2]C(C)CC(N)CNC(C)=O + [H], 102.1
N-H: CC(=O)[N]CC(N)CC(C)C + [H], 108.3

**NC1CCN(F)C1**

F-N: NC1CC[N]C1 + [F], 68.9
C-N: [NH2] + FN1C[CH]CC1, 84.5
C-H: N[C]1CCN(F)C1 + [H], 92.0
C-H: NC1[CH]CN(F)C1 + [H], 98.7
N-H: [NH]C1CCN(F)C1 + [H], 100.2

**O=C(O)CNCO**

C-N: [CH2]C(=O)O + [NH]CO, 81.1
C-H: O=C(O)[CH]NCO + [H], 82.0
C-C: O=[C]O + [CH2]NCO, 86.1
C-N: [NH]CC(=O)O + [CH2]O, 86.4
C-O: [CH2]NCC(=O)O + [OH], 93.3
C-H: O=C(O)CN[CH]O + [H], 95.5
N-H: O=C(O)C[N]CO + [H], 99.0
O-H: [O]CNCC(=O)O + [H], 107.1
C-O: O=[C]CNCO + [OH], 109.7

**COc1ccc(CC(=O)OC(C)=O)cc1**

C-O: [CH3] + CC(=O)OC(=O)Cc1ccc([O])cc1, 65.4
C-C: [CH2]c1ccc(OC)cc1 + CC(=O)O[C]=O, 78.1
C-H: COc1ccc([CH]C(=O)OC(C)=O)cc1 + [H], 83.5
C-O: COc1ccc(C[C]=O)cc1 + CC([O])=O, 90.8
C-O: COc1ccc(CC([O])=O)cc1 + C[C]=O, 90.9
C-C: COc1ccc(CC(=O)O[C]=O)cc1 + [CH3], 92.2
C-H: [CH2]Oc1ccc(CC(=O)OC(C)=O)cc1 + [H], 97.9
C-H: [CH2]C(=O)OC(=O)Cc1ccc(OC)cc1 + [H], 98.9
C-C: COc1cc[c]cc1 + [CH2]C(=O)OC(C)=O, 100.1
C-O: C[O] + CC(=O)OC(=O)Cc1cc[c]cc1, 102.2
C-H: COc1c[c]c(CC(=O)OC(C)=O)cc1 + [H], 112.8
C-H: COc1[c]cc(CC(=O)OC(C)=O)cc1 + [H], 112.8

**Cc1n[nH]c(C)n1**

C-H: [CH2]c1nc(C)n[nH]1 + [H], 92.1
C-H: [CH2]c1n[nH]c(C)n1 + [H], 93.0
N-H: CC1=NC(C)=N[N]1 + [H], 102.6
C-C: Cc1n[c][nH]n1 + [CH3], 111.5
C-C: [CH3] + Cc1n[c]n[nH]1, 112.2

**CC(C)C1CCC(c2ccc([N+](=O)[O-])cc2)C1**

C-N: CC(C)C1CCC(c2cc[c]cc2)C1 + O=[N+][O-], 74.8
C-H: CC(C)C1CC[C](c2ccc([N+](=O)[O-])cc2)C1 + [H], 81.6
C-C: C[CH]C + O=[N+]([O-])c1ccc(C2C[CH]CC2)cc1, 84.4
C-C: [CH3] + C[CH]C1CCC(c2ccc([N+](=O)[O-])cc2)C1, 88.5
C-H: CC(C)[C]1CCC(c2ccc([N+](=O)[O-])cc2)C1 + [H], 95.4
C-H: CC(C)C1C[CH]C(c2ccc([N+](=O)[O-])cc2)C1 + [H], 96.0
C-H: CC(C)C1[CH]CC(c2ccc([N+](=O)[O-])cc2)C1 + [H], 96.6
C-H: CC(C)C1[CH]C(c2ccc([N+](=O)[O-])cc2)CC1 + [H], 97.1
C-H: C[C](C)C1CCC(c2ccc([N+](=O)[O-])cc2)C1 + [H], 97.8
C-C: CC(C)C1C[CH]CC1 + O=[N+]([O-])c1cc[c]cc1, 100.7
C-H: [CH2]C(C)C1CCC(c2ccc([N+](=O)[O-])cc2)C1 + [H], 101.9
C-H: CC(C)C1CCC(c2[c]cc([N+](=O)[O-])cc2)C1 + [H], 112.6
C-H: CC(C)C1CCC(c2c[c]c([N+](=O)[O-])cc2)C1 + [H], 115.3

**COCCPCCl**

C-P: COCC[PH] + [CH2]Cl, 71.3
C-P: [CH2]COC + [PH]CCl, 75.3
C-Cl: [CH2]PCCOC + [Cl], 80.0
P-H: COCC[P]CCl + [H], 82.1
C-C: [CH2]OC + [CH2]PCCl, 84.0
C-O: [CH3] + [O]CCPCCl, 84.6
C-O: C[O] + [CH2]CPCCl, 85.3
C-H: COCCP[CH]Cl + [H], 94.8
C-H: CO[CH]CPCCl + [H], 95.2
C-H: [CH2]OCCPCCl + [H], 96.7
C-H: COC[CH]PCCl + [H], 97.8